**Heats of reaction (calculated, gas phase, 298.15 K, ±3 kJ/mol)**

| reaction | type | ΔH (kJ/mol) | ΔG (kJ/mol) |
| --- | --- | --- | --- |
| CC(Cl)Oc1ccccc1 → C=COc1ccccc1 + Cl (hydrogen chloride) | loss of hydrogen chloride | 75.8 | 29.2 |
| CC(Cl)Oc1ccccc1 + O[N+](=O)[O-] (nitric acid) → CC(Cl)Oc1cccc([N+](=O)[O-])c1 + O (water) | nitration of the aromatic ring with nitric acid | -126.2 | -120.3 |
| CC(Cl)S(C)(=O)=O + ClCl (chlorine) → CC(Cl)(Cl)S(C)(=O)=O + Cl (hydrogen chloride) | chlorination of a saturated carbon | -104.5 | -100.9 |
| CC(Cl)S(C)(=O)=O + O (water) → CC(O)S(C)(=O)=O + Cl (hydrogen chloride) | exchange of chlorine for hydroxyl | 2.0 | 5.0 |
| CC(Cl)[N+](=O)[O-] + O (water) → CC(O)[N+](=O)[O-] + Cl (hydrogen chloride) | exchange of chlorine for hydroxyl | -14.8 | -12.6 |
| CC(Cl)[N+](=O)[O-] + ClCl (chlorine) → CC(Cl)(Cl)[N+](=O)[O-] + Cl (hydrogen chloride) | chlorination of a saturated carbon | -94.2 | -90.1 |
| CC(Cl)c1ccc(C#N)cc1 + ClCl (chlorine) → N#Cc1ccc(C(Cl)CCl)cc1 + Cl (hydrogen chloride) | chlorination of a saturated carbon | -112.8 | -110.0 |
| CC(Cl)c1ccc(C#N)cc1 + O (water) → CC(Cl)c1ccc(C(N)=O)cc1 | addition of water to the C≡N bond | -74.1 | -26.5 |
| CC(Cl)c1ccc(F)cc1 + ClCl (chlorine) → CC(Cl)(Cl)c1ccc(F)cc1 + Cl (hydrogen chloride) | chlorination of a saturated carbon | -110.0 | -105.4 |
| CC(Cl)c1ccc(F)cc1 + O[N+](=O)[O-] (nitric acid) → CC(Cl)c1ccc(F)cc1[N+](=O)[O-] + O (water) | nitration of the aromatic ring with nitric acid | -108.3 | -100.8 |
| CC(Cl)c1ccc([N+](=O)[O-])cc1 + O[N+](=O)[O-] (nitric acid) → CC(Cl)c1ccc([N+](=O)[O-])cc1[N+](=O)[O-] + O (water) | nitration of the aromatic ring with nitric acid | -101.9 | -94.4 |
| CC(Cl)c1ccc([N+](=O)[O-])cc1 + O (water) → CC(O)c1ccc([N+](=O)[O-])cc1 + Cl (hydrogen chloride) | exchange of chlorine for hydroxyl | 16.0 | 17.8 |